Calculated geometry and vibrations (gas phase, Å, at the energy minimum):

**CCOc1nc2nc(NC(C)=O)nnc2nc1C(F)(F)F, C10H9F3N6O2**

30
C10H9F3N6O2
H -2.6910 -0.7706 4.3891
C 0.8556 -0.4129 -2.8496
C 1.5960 2.7541 2.3969
H 1.2403 -0.8954 -4.7573
H -1.0878 -0.2310 4.9011
H -2.2913 0.9504 4.3726
H -0.9987 -1.1780 2.5793
C 0.4976 0.1866 -0.7296
N 1.8603 1.9935 0.1230
O -0.1782 -2.6783 -5.3826
C 1.4998 1.1572 -0.8874
N 1.8437 0.5282 -3.0441
N 0.1690 -0.6219 -1.7480
H -0.6221 -3.0286 -2.3350
C 0.1918 0.8425 1.4053
H -1.7487 -3.4971 -3.6414
N 2.1571 1.3045 -2.0614
C -0.2277 -2.2054 -4.2705
F 0.5366 3.4638 2.7948
C 1.2267 1.8435 1.2407
N 0.6473 -1.1520 -3.9812
N -0.1646 0.0357 0.4463
F 2.5529 3.5999 2.0603
F 2.0232 2.0393 3.4414
O -0.3782 0.7919 2.5936
C -1.4188 -0.1945 2.7806
C -1.1690 -2.6884 -3.2108
H -2.2042 -0.0048 2.0516
H -1.8187 -1.8829 -2.8775
C -1.8987 -0.0489 4.1997

Frequencies (harmonic, cm-1): 26, 44, 49, 59, 84, 85, 102, 106, 140, 163, 167, 200, 252, 256, 273, 297, 306, 311, 336, 403, 412, 459, 493, 505, 523, 541, 565, 566, 598, 622, 641, 689, 719, 742, 744, 764, 806, 819, 838, 850, 867, 922, 949, 1020, 1036, 1061, 1065, 1111, 1129, 1153, 1186, 1197, 1235, 1281, 1294, 1306, 1310, 1330, 1373, 1388, 1417, 1427, 1450, 1460, 1483, 1483, 1496, 1507, 1519, 1529, 1547, 1575, 1596, 1655, 1778, 3058, 3071, 3073, 3120, 3140, 3147, 3150, 3181, 3588
Zero-point energy: 546 kJ/mol
Entropy at 298.15 K (vibrations below 60 cm^-1 counted as 60): 589.5 J/(mol K)
Rotational constants (GHz): 0.583, 0.161, 0.129

**CC(=O)Nc1nc(-c2ccccc2)c[nH]1, C11H11N3O**

26
C11H11N3O
H -3.3096 -0.2479 4.8109
H -1.3754 1.2934 4.9607
H 2.3994 1.2642 -1.2159
H 0.1516 1.5501 3.0555
H 1.5878 1.7916 1.2003
C 1.9226 -0.7858 -4.8026
H -3.6934 -1.5292 2.7274
C 1.9468 -0.1387 -3.4448
C -0.6889 0.8735 2.9775
N 1.6035 0.8721 -0.7377
H -2.1488 -1.2661 0.8074
C -2.6381 -0.1359 3.9717
C -0.8977 0.1556 1.7964
C 1.1123 1.1015 0.5293
N -0.1942 -0.4110 -0.5183
H 1.8659 -0.0011 -5.5532
C -1.5510 0.7295 4.0554
H 0.2600 -1.1847 -2.8873
O 2.8036 0.6716 -3.1269
C -2.8519 -0.8545 2.8008
C 0.0040 0.3036 0.6528
N 0.9491 -0.5147 -2.5946
C 0.7799 -0.0338 -1.3027
C -1.9892 -0.7115 1.7204
H 1.0917 -1.4740 -4.9352
H 2.8598 -1.3179 -4.9472

Frequencies (harmonic, cm-1): 16, 30, 51, 90, 102, 120, 198, 258, 267, 347, 356, 407, 411, 484, 503, 523, 599, 624, 627, 650, 691, 696, 704, 728, 747, 787, 806, 856, 931, 955, 974, 988, 1004, 1016, 1022, 1043, 1053, 1061, 1098, 1104, 1116, 1171, 1198, 1249, 1262, 1317, 1336, 1357, 1380, 1409, 1463, 1480, 1483, 1505, 1524, 1555, 1600, 1629, 1647, 1660, 1736, 3062, 3148, 3152, 3176, 3183, 3193, 3204, 3212, 3286, 3608, 3652
Zero-point energy: 544 kJ/mol
Entropy at 298.15 K (vibrations below 60 cm^-1 counted as 60): 478.1 J/(mol K)
Rotational constants (GHz): 2.387, 0.250, 0.226

**C=C(C)CC(=O)[C@H](O)NC(C)=O, C8H13NO3**

25
C8H13NO3
N 0.8180 1.1152 -1.2878
H -1.3119 0.0741 -2.0889
H -0.7213 0.6315 0.0085
C 0.8212 -0.8581 0.0936
H 0.5095 -2.0673 3.4627
O -0.7801 -0.5934 -1.6341
C -0.0393 0.1328 -0.6891
C -2.1083 -1.6240 1.6861
C -0.7801 -1.6416 1.8080
C -0.0706 -1.2336 3.0640
H -2.7386 -1.3146 2.5085
C 0.2713 2.0979 -2.0382
H 0.8669 -2.7630 0.9920
H -0.7744 -0.9037 3.8244
H 1.8093 1.0248 -1.1385
O -0.9375 2.1376 -2.2389
H 0.9200 3.3671 -3.6068
H 0.6374 -0.4254 2.8706
H -2.5906 -1.9184 0.7645
C 0.1053 -2.0598 0.6569
H -0.4953 -2.5060 -0.1329
C 1.2151 3.1313 -2.5888
H 2.2508 2.8009 -2.5696
O 2.0001 -0.6409 0.2647
H 1.1231 4.0365 -1.9909

Frequencies (harmonic, cm-1): 18, 36, 46, 55, 93, 113, 132, 151, 185, 258, 293, 348, 388, 408, 425, 487, 501, 527, 560, 579, 641, 663, 721, 776, 804, 867, 929, 947, 987, 1000, 1015, 1040, 1064, 1071, 1087, 1139, 1181, 1228, 1255, 1269, 1306, 1323, 1384, 1404, 1420, 1447, 1452, 1473, 1481, 1490, 1498, 1501, 1556, 1704, 1719, 1774, 3017, 3030, 3060, 3068, 3089, 3132, 3137, 3139, 3146, 3162, 3237, 3620, 3723
Zero-point energy: 543 kJ/mol
Entropy at 298.15 K (vibrations below 60 cm^-1 counted as 60): 493.1 J/(mol K)
Rotational constants (GHz): 1.749, 0.493, 0.446

**CC(=O)NCN(C)c1ncnnc1Cl, C7H10ClN5O**

24
C7H10ClN5O
H -0.4592 2.1917 3.0927
Cl 0.6744 -2.9618 -2.5801
O 2.0994 1.9083 1.1383
C 1.8247 -0.6081 -1.0287
H -0.9624 1.1700 1.0154
N -1.7773 -0.5591 -0.6191
H 2.3510 0.1129 -0.4083
H -3.7220 -1.0685 -0.1573
H 0.6159 0.8253 3.4097
H 2.2988 -0.6676 -2.0051
C 0.5552 1.8192 2.9671
H 1.2562 2.4677 3.4815
C 0.1672 1.2197 -0.7504
H 1.8825 -1.5809 -0.5499
C -0.6236 -1.0065 -1.1147
C -2.7872 -1.4325 -0.5604
H -0.7079 1.5606 -1.2936
H 1.0360 1.8057 -1.0328
N -0.0578 1.4209 0.6570
C 0.9539 1.7309 1.5163
N 0.4323 -0.1612 -1.1289
N -2.7750 -2.7031 -0.9143
N -1.6479 -3.1426 -1.5029
C -0.6269 -2.3409 -1.6314

Frequencies (harmonic, cm-1): 18, 36, 50, 75, 92, 103, 156, 196, 204, 215, 276, 318, 376, 391, 444, 457, 483, 515, 570, 605, 613, 625, 671, 685, 796, 859, 871, 975, 992, 996, 1050, 1062, 1074, 1116, 1119, 1153, 1182, 1230, 1251, 1272, 1314, 1365, 1402, 1408, 1421, 1463, 1472, 1477, 1494, 1496, 1514, 1526, 1542, 1556, 1600, 1748, 3055, 3059, 3109, 3131, 3142, 3154, 3170, 3170, 3202, 3643
Zero-point energy: 483 kJ/mol
Entropy at 298.15 K (vibrations below 60 cm^-1 counted as 60): 499.4 J/(mol K)
Rotational constants (GHz): 1.063, 0.381, 0.305

**O=[N+]([O-])[C@H]1CCCN1, C4H8N2O2**

16
C4H8N2O2
N 0.8467 1.2778 1.0681
O 1.4376 1.8686 0.1789
H 2.0343 -0.4785 -0.5090
H 0.5217 0.3240 -2.0731
H 0.0300 -1.3735 -2.0337
H 0.9952 -0.6748 1.7747
H -1.3214 1.0092 -0.8505
C 0.1509 -0.4747 -1.4312
C -0.9401 -0.4056 0.7365
H -2.0257 -0.5722 -1.1562
N 1.0828 -0.7538 -0.3237
C -1.1610 -0.0621 -0.7407
C 0.5621 -0.2402 0.8779
H -1.4887 0.2277 1.4269
O 0.4577 1.7744 2.1118
H -1.1819 -1.4463 0.9433

Frequencies (harmonic, cm-1): 48, 95, 133, 274, 348, 438, 568, 591, 643, 733, 826, 855, 866, 913, 933, 956, 987, 1072, 1123, 1173, 1213, 1240, 1263, 1300, 1329, 1334, 1345, 1398, 1405, 1472, 1495, 1511, 1539, 1607, 3054, 3075, 3086, 3094, 3127, 3133, 3154, 3597
Zero-point energy: 349 kJ/mol
Entropy at 298.15 K (vibrations below 60 cm^-1 counted as 60): 357.9 J/(mol K)
Rotational constants (GHz): 3.629, 1.845, 1.591